**Conformers (calculated, isolated molecules, atoms numbered as in the SMILES, hydrogens last, machine-learned potential, ±0.1 kcal/mol)**

OB(O)[C@@H]1CC[C@@H]2CCCCC[C@H]2[C@@H](/N=C/c2ccnnn2)C1

conformer: shape | ΔE (kcal/mol)
1: H24-O1-B2-O3 -1°; O1-B2-O3-H25 -179°; O1-B2-C4-C5 159°; C13-C14-N15-C16 -125°; N15-C16-C17-C18 1° | 0.00
2: H24-O1-B2-O3 0°; O1-B2-O3-H25 -179°; O1-B2-C4-C5 178°; C13-C14-N15-C16 -126°; N15-C16-C17-C18 0° | 3.45
3: H24-O1-B2-O3 -180°; O1-B2-O3-H25 0°; O1-B2-C4-C5 11°; C13-C14-N15-C16 -117°; N15-C16-C17-C18 1° | 4.09
4: H24-O1-B2-O3 -1°; O1-B2-O3-H25 1°; O1-B2-C4-C5 161°; C13-C14-N15-C16 -126°; N15-C16-C17-C18 168° | 8.32

OB(O)[C@@H]1CC[C@@H]2CCCCC[C@H]2[C@@H](/N=C\c2ccnnn2)C1

1: H24-O1-B2-O3 4°; O1-B2-O3-H25 11°; O1-B2-C4-C5 5°; C13-C14-N15-C16 -116°; N15-C16-C17-C18 67° | 0.00
2: H24-O1-B2-O3 -2°; O1-B2-O3-H25 1°; O1-B2-C4-C5 158°; C13-C14-N15-C16 -142°; N15-C16-C17-C18 59° | 0.96

OB(O)[C@@H]1CC[C@@H]2CCCCC[C@H]2[C@H](/N=C/c2ccnnn2)C1

1: H24-O1-B2-O3 173°; O1-B2-O3-H25 0°; O1-B2-C4-C5 140°; C13-C14-N15-C16 118°; N15-C16-C17-C18 175°; hydrogen bond O1-H···N15 1.88 Å | 0.00
2: H24-O1-B2-O3 -179°; O1-B2-O3-H25 -1°; O1-B2-C4-C5 -21°; C13-C14-N15-C16 129°; N15-C16-C17-C18 0° | 0.85
3: H24-O1-B2-O3 0°; O1-B2-O3-H25 -179°; O1-B2-C4-C5 180°; C13-C14-N15-C16 129°; N15-C16-C17-C18 -1° | 2.30
4: H24-O1-B2-O3 1°; O1-B2-O3-H25 -3°; O1-B2-C4-C5 -155°; C13-C14-N15-C16 118°; N15-C16-C17-C18 -6° | 3.92
5: H24-O1-B2-O3 -1°; O1-B2-O3-H25 -180°; O1-B2-C4-C5 -68°; C13-C14-N15-C16 123°; N15-C16-C17-C18 176° | 5.94

C=CCC[C@@](Cl)(Br)Oc1noc(C#N)n1

1: C1-C2-C3-C4 -116°; C2-C3-C4-C5 -177°; C3-C4-C5-Cl6 64°; C4-C5-O8-C9 180°; C5-O8-C9-N10 0° | 0.00
2: C1-C2-C3-C4 118°; C2-C3-C4-C5 177°; C3-C4-C5-Cl6 62°; C4-C5-O8-C9 179°; C5-O8-C9-N10 -178° | 0.88
3: C1-C2-C3-C4 119°; C2-C3-C4-C5 176°; C3-C4-C5-Cl6 -60°; C4-C5-O8-C9 180°; C5-O8-C9-N10 180° | 0.94
4: C1-C2-C3-C4 1°; C2-C3-C4-C5 -179°; C3-C4-C5-Cl6 -59°; C4-C5-O8-C9 179°; C5-O8-C9-N10 -178° | 1.13
5: C1-C2-C3-C4 -116°; C2-C3-C4-C5 -174°; C3-C4-C5-Cl6 68°; C4-C5-O8-C9 -59°; C5-O8-C9-N10 7° | 1.16

CC(C)c1cccc2c1[C@@H](C(C)(C)C)CC[C@H]2S(=O)(=O)NC=O

1: C1-C2-C4-C5 -75°; C9-C10-C11-C12 162°; C16-C17-S18-O19 -161°; C17-S18-N21-C22 97°; S18-N21-C22-O23 179° | 0.00
2: C1-C2-C4-C5 -76°; C9-C10-C11-C12 163°; C16-C17-S18-O19 63°; C17-S18-N21-C22 -92°; S18-N21-C22-O23 179° | 0.15
3: C1-C2-C4-C5 -73°; C9-C10-C11-C12 -78°; C16-C17-S18-O19 -55°; C17-S18-N21-C22 -101°; S18-N21-C22-O23 -178° | 1.14
4: C1-C2-C4-C5 51°; C9-C10-C11-C12 164°; C16-C17-S18-O19 -54°; C17-S18-N21-C22 88°; S18-N21-C22-O23 -179° | 1.41
5: C1-C2-C4-C5 -75°; C9-C10-C11-C12 -80°; C16-C17-S18-O19 -162°; C17-S18-N21-C22 -63°; S18-N21-C22-O23 10° | 1.71

NC(=O)CCCCCBr

1: H10-N1-C2-O3 7°; N1-C2-C4-C5 -151°; C2-C4-C5-C6 68°; C4-C5-C6-C7 -177°; C5-C6-C7-C8 179° | 0.00
2: H10-N1-C2-O3 -173°; N1-C2-C4-C5 145°; C2-C4-C5-C6 -79°; C4-C5-C6-C7 67°; C5-C6-C7-C8 61° | 0.06
3: H10-N1-C2-O3 -7°; N1-C2-C4-C5 155°; C2-C4-C5-C6 -69°; C4-C5-C6-C7 173°; C5-C6-C7-C8 55° | 0.13
4: H10-N1-C2-O3 -174°; N1-C2-C4-C5 155°; C2-C4-C5-C6 -68°; C4-C5-C6-C7 179°; C5-C6-C7-C8 -179° | 0.37
5: H10-N1-C2-O3 -7°; N1-C2-C4-C5 -179°; C2-C4-C5-C6 -179°; C4-C5-C6-C7 179°; C5-C6-C7-C8 -179° | 0.84